# Isomers (computed, gas phase, 298.15 K)

## C7H15NO (±0.19 kcal/mol)

isomer: relative enthalpy (kcal/mol)
CC(C)(C)[N@]1C[C@H]1CO: 0.0
CC(C)(C)[N@]1C[C@@H]1CO: 7.8

## C12H16F3N5O2S (±0.3 kcal/mol)

CS[C@H]1NCC[C@H]2O[C@H](/C=C/n3nnnc3OC(F)(F)F)C[C@H]21: 0.0
CS[C@H]1NCC[C@H]2O[C@H](/C=C\n3nnnc3OC(F)(F)F)C[C@@H]21: 1.2
CS[C@H]1NCC[C@H]2O[C@H](/C=C\n3nnnc3OC(F)(F)F)C[C@H]21: 1.5
CS[C@H]1NCC[C@@H]2O[C@H](/C=C/n3nnnc3OC(F)(F)F)C[C@H]21: 2.2

## C8H6F3N5O5 (±0.3 kcal/mol)

N#C[C@H](C[C@@H](O)OC(F)(F)F)Oc1nnncc1[N+](=O)[O-]: 0.0
N#C[C@H](C[C@H](O)OC(F)(F)F)Oc1nnncc1[N+](=O)[O-]: 0.6

## C7H7BrN2O2 (±0.5 kcal/mol)

O=[N+]([O-])c1cccc(NCBr)c1: 0.0
O=[N+]([O-])CNc1cccc(Br)c1: 2.1

## C5H8N2O3 (±0.2 kcal/mol)

CC(=O)N/C=C\C[N+](=O)[O-]: 0.0
CC(=O)N/C=C/C[N+](=O)[O-]: 2.0

## C11H11F2N (±0.6 kcal/mol)

FC(F)/N=C/C=C/Cc1ccccc1: 0.0
Nc1ccc(C=C=CCC(F)F)cc1: 10.9
FC(F)/C=C/[C@H]1C[C@H]1c1ccncc1: 16.0

## C13H15N3O2S2 (±0.9 kcal/mol)

NS(=O)(=O)CSc1ccccc1CNc1ccncc1: 0.0
O=S(=O)(Nc1ccc2nnccc2c1)[C@H]1CCCCS1: 16.6
C#C[C@H]1C[C@H]2C[C@@H]([C@H](CC(=O)O)c3nnsn3)S[C@H]2C1: 34.8

## C7H14N2O (±0.2 kcal/mol)

C=C[C@H](CN)N/C=C/CO: 0.0
C=C[C@H](CN)N/C=C\CO: 0.1